Bonds broken and formed, calculated (gas phase, 298.15 K, bond dissociation enthalpies in kJ/mol, ±1.9 kJ/mol)

C=CCOOC + chloromethane (CCl) -> COOC + C=CCCl; broken O-C in C=CCOOC 223.9, C-Cl in chloromethane (CCl) 349.7; formed O-C in COOC 278.5, C-Cl in C=CCCl 290.4; ΔH 573.6 - 568.9 = 4.7 kJ/mol

CCOOC + water (O) -> methanol (CO) + CCOO; broken C-O in CCOOC 276.8, O-H in water (O) 496.4; formed C-O in methanol (CO) 384.1, O-H in CCOO 355.4; ΔH 773.2 - 739.5 = 33.7 kJ/mol

COCCOOC + ammonia (N) -> COOCCN + methanol (CO); broken C-O in COCCOOC 360.3, N-H in ammonia (N) 448.6; formed C-N in COOCCN 365.6, O-H in methanol (CO) 438.1; ΔH 808.9 - 803.7 = 5.2 kJ/mol